Calculated conformers of CP(C)CO[SiH2]c1ccncc1 (isolated molecules, atoms numbered as in the SMILES, hydrogens last, ±0.1 kcal/mol):

conformer: shape | energy above the lowest (kcal/mol)
1: C1-P2-C4-O5 50°; P2-C4-O5-Si6 175°; C4-O5-Si6-C7 -58°; O5-Si6-C7-C8 -61° | 0.00
2: C1-P2-C4-O5 51°; P2-C4-O5-Si6 171°; C4-O5-Si6-C7 59°; O5-Si6-C7-C8 59° | 0.09
3: C1-P2-C4-O5 -52°; P2-C4-O5-Si6 179°; C4-O5-Si6-C7 -180°; O5-Si6-C7-C8 19° | 0.45
4: C1-P2-C4-O5 -50°; P2-C4-O5-Si6 -178°; C4-O5-Si6-C7 -174°; O5-Si6-C7-C8 49° | 0.58
5: C1-P2-C4-O5 50°; P2-C4-O5-Si6 175°; C4-O5-Si6-C7 -180°; O5-Si6-C7-C8 68° | 0.73